# Calculated bonds broken and formed (gas phase, 298.15 K, bond dissociation enthalpies in kJ/mol, ±3 kJ/mol)

CN=C(CC=O)Cc1ccccc1 + ClCl -> CN=C(CCl)Cc1ccccc1 + O=CCl
Broken: C-C in CN=C(CC=O)Cc1ccccc1 307, Cl-Cl in ClCl 242
Formed: C-Cl in CN=C(CCl)Cc1ccccc1 308, C-Cl in O=CCl 347
ΔH = 549 - 655 = -106 kJ/mol